# Isomers of C4H11N (computed, gas phase, 298.15 K, machine-learned potential, ±0.2 kcal/mol)

isomer	ΔH relative to the lowest isomer listed (kcal/mol)
CCCCN	1.7
CCCNC	8.0
CC(C)CN	0.0